# Heats of reaction (computed, isolated molecules, 298.15 K, ±0.7 kcal/mol)

reaction: type; heat of reaction (kcal/mol); Gibbs energy of reaction (kcal/mol)
COc1cnc(C#N)nc1 + O ⇌ COc1cnc(C(N)=O)nc1: addition of water to the C≡N bond; -21.6; -10.4
COc1cnc(C(=O)O)nc1 + CO ⇌ COC(=O)c1ncc(OC)cn1 + O: esterification with methanol; -2.8; -1.8
COc1cnc(C(C)(C)C)nc1 + O[N+](=O)[O-] ⇌ COc1cnc(C(C)(C)C)nc1[N+](=O)[O-] + O: nitration of the aromatic ring with nitric acid; -24.3; -23.2
COc1cnc(C(C)C)nc1 + C ⇌ CC + CCc1ncc(OC)cn1: exchange of groups with methane; 4.3; 3.0
COc1cnc(C(F)(F)F)nc1 + O[N+](=O)[O-] ⇌ COc1cnc(C(F)(F)F)nc1[N+](=O)[O-] + O: nitration of the aromatic ring with nitric acid; -21.4; -20.4
COc1cnc(C(N)=O)nc1 + O[N+](=O)[O-] ⇌ COc1cnc(C(N)=O)nc1[N+](=O)[O-] + O: nitration of the aromatic ring with nitric acid; -22.5; -21.4
COc1cnc(C=O)nc1 + C ⇌ C=O + COc1cnc(C)nc1: exchange of groups with methane; 6.7; 4.8
COc1cnc(CO)nc1 + ClCl ⇌ COc1cnc(C(O)Cl)nc1 + Cl: chlorination of a saturated carbon; -32.4; -31.6
COc1cnc(Cc2ccccc2)nc1 + ClCl ⇌ ClCOc1cnc(Cc2ccccc2)nc1 + Cl: chlorination of a saturated carbon; -29.5; -28.6
COc1cnc(N(C)C)nc1 + O[N+](=O)[O-] ⇌ COc1cnc(N(C)C)nc1[N+](=O)[O-] + O: nitration of the aromatic ring with nitric acid; -25.3; -24.6
COc1cnc(O)nc1 + ClCl ⇌ Oc1ncc(OCCl)cn1 + Cl: chlorination of a saturated carbon; -29.6; -29.0